**Calculated conformers (gas phase, atoms numbered as in the SMILES, hydrogens last, machine-learned potential, ±0.1 kcal/mol)**

**C#CCC(=O)N(C)CC(C)C**

conformer: shape | energy above the lowest (kcal/mol)
1: C2-C3-C4-O5 113°; C3-C4-N6-C7 5°; C4-N6-C8-C9 -103°; N6-C8-C9-C10 -179° | 0.00
2: C2-C3-C4-O5 -116°; C3-C4-N6-C7 -179°; C4-N6-C8-C9 107°; N6-C8-C9-C10 -61° | 0.20
3: C2-C3-C4-O5 115°; C3-C4-N6-C7 3°; C4-N6-C8-C9 105°; N6-C8-C9-C10 -63° | 0.52
4: C2-C3-C4-O5 107°; C3-C4-N6-C7 -173°; C4-N6-C8-C9 129°; N6-C8-C9-C10 -59° | 0.83
5: C2-C3-C4-O5 101°; C3-C4-N6-C7 173°; C4-N6-C8-C9 -90°; N6-C8-C9-C10 178° | 1.34

**C#CCC(=O)N(C)CCC**

1: C2-C3-C4-O5 -112°; C3-C4-N6-C7 -6°; C4-N6-C8-C9 103°; N6-C8-C9-C10 -58° | 0.00
2: C2-C3-C4-O5 -116°; C3-C4-N6-C7 -179°; C4-N6-C8-C9 107°; N6-C8-C9-C10 -62° | 0.25
3: C2-C3-C4-O5 -111°; C3-C4-N6-C7 -9°; C4-N6-C8-C9 83°; N6-C8-C9-C10 -179° | 0.29
4: C2-C3-C4-O5 115°; C3-C4-N6-C7 2°; C4-N6-C8-C9 104°; N6-C8-C9-C10 -64° | 0.50
5: C2-C3-C4-O5 -113°; C3-C4-N6-C7 10°; C4-N6-C8-C9 -86°; N6-C8-C9-C10 -179° | 0.55